Bonds broken and formed, calculated (isolated molecules, 298.15 K, bond dissociation enthalpies in kcal/mol, from a machine-learned potential, ±0.5 kcal/mol):

CC(=O)c1nc(O)co1 + hydrogen bromide, Br -> bromomethane, CBr + O=Cc1nc(O)co1: ΔH 12.9 kcal/mol
  broken: C-C in CC(=O)c1nc(O)co1 88.9, Br-H in hydrogen bromide, Br 87.2
  formed: C-Br in bromomethane, CBr 70.2, C-H in O=Cc1nc(O)co1 93.0

CC(C)CSSCc1ccc([N+](=O)[O-])cc1 + hydrogen chloride, Cl -> O=[N+]([O-])c1ccc(Cl)cc1 + CSSCC(C)C: ΔH 11.2 kcal/mol
  broken: C-C in CC(C)CSSCc1ccc([N+](=O)[O-])cc1 100.0, Cl-H in hydrogen chloride, Cl 103.0
  formed: C-Cl in O=[N+]([O-])c1ccc(Cl)cc1 96.7, C-H in CSSCC(C)C 95.1

C#CCOC(=O)C(N)C(=O)OC + hydrogen peroxide, OO -> COC(=O)C(N)C(=O)OCO + hydroxyacetylene, C#CO: ΔH -51.6 kcal/mol
  broken: C-C in C#CCOC(=O)C(N)C(=O)OC 121.5, O-O in hydrogen peroxide, OO 50.1
  formed: C-O in COC(=O)C(N)C(=O)OCO 100.8, C-O in hydroxyacetylene, C#CO 122.4

CC(C)C(F)CBr + methane, C -> CC(F)CBr + propane, CCC: ΔH 3.6 kcal/mol
  broken: C-C in CC(C)C(F)CBr 87.1, C-H in methane, C 104.7
  formed: C-C in CC(F)CBr 89.8, C-H in propane, CCC 98.4